Calculated conformers (isolated molecules, atoms numbered as in the SMILES, hydrogens last, ±0.4 kJ/mol)

C#C[C@@H]1[C@@H](OC)C[C@@H](C(F)(F)F)[C@H](Cl)[C@]1(F)Br

| conformer | shape | energy above the lowest (kJ/mol) |
| --- | --- | --- |
| 1 | C3-C4-O5-C6 -151°; C7-C8-C9-F10 73°; C2 on C3 equatorial; O5 on C4 equatorial; C9 on C8 equatorial; Cl14 on C13 equatorial; F16 on C15 equatorial; Br17 on C15 axial | 0.00 |
| 2 | C3-C4-O5-C6 53°; C7-C8-C9-F10 -166°; C2 on C3 equatorial; O5 on C4 equatorial; C9 on C8 equatorial; Cl14 on C13 equatorial; F16 on C15 equatorial; Br17 on C15 axial | 7.81 |
| 3 | C3-C4-O5-C6 -162°; C7-C8-C9-F10 -168° | 16.69 |
| 4 | C3-C4-O5-C6 -71°; C7-C8-C9-F10 -56° | 19.08 |
| 5 | C3-C4-O5-C6 -79°; C7-C8-C9-F10 -47° | 19.57 |

C#C[C@@H]1[C@@H](OC)C[C@H](C(F)(F)F)[C@@H](Cl)[C@@]1(F)Br

| conformer | shape | energy above the lowest (kJ/mol) |
| --- | --- | --- |
| 1 | C3-C4-O5-C6 -71°; C7-C8-C9-F10 45°; C2 on C3 axial; O5 on C4 axial; C9 on C8 equatorial; Cl14 on C13 equatorial; F16 on C15 equatorial; Br17 on C15 axial | 0.00 |
| 2 | C3-C4-O5-C6 -163°; C7-C8-C9-F10 46°; C2 on C3 axial; O5 on C4 axial; C9 on C8 equatorial; Cl14 on C13 equatorial; F16 on C15 equatorial; Br17 on C15 axial | 5.29 |
| 3 | C3-C4-O5-C6 -75°; C7-C8-C9-F10 57° | 11.50 |

C#C[C@@H]1[C@@H](OC)C[C@@H](/C=C/C(=C/C(C)=O)[N+](=O)[O-])O[C@@]1(Br)C(F)F

| conformer | shape | energy above the lowest (kJ/mol) |
| --- | --- | --- |
| 1 | C3-C4-O5-C6 -160°; C7-C8-C9-C10 120°; C9-C10-C11-C12 180°; C11-C12-C13-C14 -1°; C10-C11-N16-O17 89°; C2 on C3 equatorial; O5 on C4 equatorial; C9 on C8 equatorial; Br21 on C20 axial; C22 on C20 equatorial | 0.00 |
| 2 | C3-C4-O5-C6 -161°; C7-C8-C9-C10 119°; C9-C10-C11-C12 180°; C11-C12-C13-C14 180°; C10-C11-N16-O17 87°; C2 on C3 equatorial; O5 on C4 equatorial; C9 on C8 equatorial; Br21 on C20 axial; C22 on C20 equatorial | 0.29 |
| 3 | C3-C4-O5-C6 -106°; C7-C8-C9-C10 122°; C9-C10-C11-C12 -179°; C11-C12-C13-C14 -179°; C10-C11-N16-O17 -88°; C2 on C3 equatorial; O5 on C4 equatorial; C9 on C8 equatorial; Br21 on C20 axial; C22 on C20 equatorial | 0.80 |
| 4 | C3-C4-O5-C6 -160°; C7-C8-C9-C10 -110°; C9-C10-C11-C12 -179°; C11-C12-C13-C14 2°; C10-C11-N16-O17 90°; C2 on C3 equatorial; O5 on C4 equatorial; C9 on C8 equatorial; Br21 on C20 axial; C22 on C20 equatorial | 6.10 |

C#C[C@@H]1[C@@H](OC)C[C@@H](/C=C/C(=C\C(C)=O)[N+](=O)[O-])O[C@]1(Br)C(F)F

| conformer | shape | energy above the lowest (kJ/mol) |
| --- | --- | --- |
| 1 | C3-C4-O5-C6 -159°; C7-C8-C9-C10 -110°; C9-C10-C11-C12 175°; C11-C12-C13-C14 -178°; C10-C11-N16-O17 -51°; C2 on C3 equatorial; O5 on C4 equatorial; C9 on C8 equatorial; Br21 on C20 equatorial; C22 on C20 axial | 0.00 |
| 2 | C3-C4-O5-C6 -160°; C7-C8-C9-C10 -16°; C9-C10-C11-C12 -175°; C11-C12-C13-C14 176°; C10-C11-N16-O17 -128°; C2 on C3 equatorial; O5 on C4 equatorial; C9 on C8 equatorial; Br21 on C20 equatorial; C22 on C20 axial | 2.11 |
| 3 | C3-C4-O5-C6 -110°; C7-C8-C9-C10 -126°; C9-C10-C11-C12 39°; C11-C12-C13-C14 66°; C10-C11-N16-O17 -179°; C2 on C3 equatorial; O5 on C4 equatorial; C9 on C8 equatorial; Br21 on C20 equatorial; C22 on C20 axial | 3.59 |
| 4 | C3-C4-O5-C6 -110°; C7-C8-C9-C10 119°; C9-C10-C11-C12 45°; C11-C12-C13-C14 139°; C10-C11-N16-O17 -174°; C2 on C3 equatorial; O5 on C4 equatorial; C9 on C8 equatorial; Br21 on C20 equatorial; C22 on C20 axial | 3.87 |
| 5 | C3-C4-O5-C6 -161°; C7-C8-C9-C10 119°; C9-C10-C11-C12 178°; C11-C12-C13-C14 3°; C10-C11-N16-O17 -57°; C2 on C3 equatorial; O5 on C4 equatorial; C9 on C8 equatorial; Br21 on C20 equatorial; C22 on C20 axial | 4.42 |